Computed reaction enthalpies from bond strengths (gas phase, 298.15 K, bond dissociation enthalpies in kcal/mol, from a machine-learned potential, ±0.5 kcal/mol)

O=C(C=C[N+](=O)[O-])CO + water, O -> O=C(C=CO)CO + O=[NH+][O-]: ΔH -3.7 kcal/mol
  broken: C-N in O=C(C=C[N+](=O)[O-])CO 67.4, O-H in water, O 118.6
  formed: C-O in O=C(C=CO)CO 119.3, N-H in O=[NH+][O-] 70.4

C=CCc1ccn[nH]1 + hydrogen peroxide, OO -> water, O + C=CCc1cc(O)n[nH]1: ΔH -68.8 kcal/mol
  broken: H-C in C=CCc1ccn[nH]1 117.0, O-O in hydrogen peroxide, OO 50.1
  formed: H-O in water, O 118.6, C-O in C=CCc1cc(O)n[nH]1 117.3